Effects of one substituent, computed (isolated molecules, 298.15 K, ±0.02 eV)

**Bond dissociation enthalpy**

substituent: molecule; product; bond dissociation enthalpy (eV)
methyl: COC(=O)C(C)NC(=O)c1ccccc1; COC(=O)C(C)NC(=O)c1[c]cccc1 + [H]; 4.815
chloro: COC(=O)C(Cl)NC(=O)c1ccccc1; COC(=O)C(Cl)NC(=O)c1[c]cccc1 + [H]; 4.815
methylthio: COC(=O)C(NC(=O)c1ccccc1)SC; COC(=O)C(NC(=O)c1[c]cccc1)SC + [H]; 4.822
acetamido: COC(=O)C(NC(C)=O)NC(=O)c1ccccc1; COC(=O)C(NC(C)=O)NC(=O)c1[c]cccc1 + [H]; 4.829
cyano: COC(=O)C(C#N)NC(=O)c1ccccc1; COC(=O)C(C#N)NC(=O)c1[c]cccc1 + [H]; 4.829
acetyl: COC(=O)C(NC(=O)c1ccccc1)C(C)=O; COC(=O)C(NC(=O)c1[c]cccc1)C(C)=O + [H]; 4.832
acetoxy: COC(=O)C(NC(=O)c1ccccc1)OC(C)=O; COC(=O)C(NC(=O)c1[c]cccc1)OC(C)=O + [H]; 4.858
methylsulfonyl: COC(=O)C(NC(=O)c1ccccc1)S(C)(=O)=O; COC(=O)C(NC(=O)c1[c]cccc1)S(C)(=O)=O + [H]; 4.927

**Oxidation of the C(=O)-H group with hydrogen peroxide with OO**

substituent: molecule; product; reaction enthalpy (eV)
acetamido: CC(=O)NCN(C=O)C[SiH3]; CC(=O)NCN(C[SiH3])C(=O)O + O; -3.586
4-chlorophenyl: O=CN(C[SiH3])Cc1ccc(Cl)cc1; O=C(O)N(C[SiH3])Cc1ccc(Cl)cc1 + O; -3.568
trifluoromethyl: O=CN(C[SiH3])CC(F)(F)F; O=C(O)N(C[SiH3])CC(F)(F)F + O; -3.563
carboxymethyl: O=CN(C[SiH3])CCC(=O)O; O=C(O)CCN(C[SiH3])C(=O)O + O; -3.553
4-aminophenyl: Nc1ccc(CN(C=O)C[SiH3])cc1; Nc1ccc(CN(C[SiH3])C(=O)O)cc1 + O; -3.547
tert-butyl: CC(C)(C)CN(C=O)C[SiH3]; CC(C)(C)CN(C[SiH3])C(=O)O + O; -3.540
H: CN(C=O)C[SiH3]; CN(C[SiH3])C(=O)O + O; -3.537

**Proton affinity**

substituent: molecule; product; proton affinity (eV)
methylsulfonyl: CC(=O)Nc1nccc(S(C)(=O)=O)n1; CC(=O)Nc1nc(S(C)(=O)=O)cc[nH+]1; 9.516
fluoro: CC(=O)Nc1nccc(F)n1; CC(=O)Nc1nc(F)cc[nH+]1; 9.664
mercapto: CC(=O)Nc1nccc(S)n1; CC(=O)Nc1nc(S)cc[nH+]1; 9.945
ethyl: CCc1ccnc(NC(C)=O)n1; CCc1cc[nH+]c(NC(C)=O)n1; 10.008
tert-butyl: CC(=O)Nc1nccc(C(C)(C)C)n1; CC(=O)Nc1nc(C(C)(C)C)cc[nH+]1; 10.048
aminomethyl: CC(=O)Nc1nccc(CN)n1; CC(=O)Nc1nc(CN)cc[nH+]1; 10.078
methoxy: COc1ccnc(NC(C)=O)n1; COc1cc[nH+]c(NC(C)=O)n1; 10.107
dimethylamino: CC(=O)Nc1nccc(N(C)C)n1; CC(=O)Nc1nc(N(C)C)cc[nH+]1; 10.523